Calculated positions (Å), molecules relaxed and distorted. Atoms in the order of the SMILES, hydrogens last

CC(C)(C)/C=C\[C@@H](F)C=O:

Relaxed:
atom	x (Å)	y (Å)	z (Å)
C1	-0.275	-0.055	-2.009
C2	-0.818	0.191	-0.597
C3	-2.346	0.291	-0.658
C4	-0.262	1.513	-0.076
C5	-0.481	-1.024	0.231
C6	0.407	-1.251	1.204
C7	1.425	-0.333	1.806
F8	1.681	-0.752	3.106
C9	2.739	-0.420	1.048
O10	2.923	0.121	-0.011
H11	0.813	-0.118	-1.996
H12	-0.670	-0.984	-2.423
H13	-0.569	0.763	-2.669
H14	-2.783	-0.626	-1.054
H15	-2.764	0.468	0.332
H16	-2.642	1.116	-1.307
H17	0.826	1.530	-0.105
H18	-0.604	1.716	0.940
H19	-0.622	2.322	-0.711
H20	-1.067	-1.893	-0.056
H21	0.467	-2.253	1.613
H22	1.105	0.703	1.848
H23	3.514	-1.030	1.543

0.523 eV higher:
atom	x (Å)	y (Å)	z (Å)
C1	-0.275	-0.055	-2.009
C2	-0.818	0.191	-0.597
C3	-2.346	0.291	-0.658
C4	-0.262	1.513	-0.076
C5	-0.481	-1.024	0.231
C6	0.407	-1.251	1.204
C7	1.425	-0.333	1.806
F8	1.681	-0.752	3.106
C9	2.739	-0.420	1.048
O10	2.923	0.121	-0.011
H11	0.813	-0.118	-1.996
H12	-0.670	-0.984	-2.423
H13	-0.569	0.763	-2.669
H14	-2.783	-0.626	-1.054
H15	-2.848	0.504	0.531
H16	-2.642	1.116	-1.307
H17	0.826	1.530	-0.105
H18	-0.604	1.716	0.940
H19	-0.622	2.322	-0.711
H20	-1.067	-1.893	-0.056
H21	0.467	-2.253	1.613
H22	1.105	0.703	1.848
H23	3.514	-1.030	1.543

CN(C)[C@@H](C=O)/C=C/c1ccc(C#N)cc1:

8.430 eV higher:
atom	x (Å)	y (Å)	z (Å)
C1	-3.010	3.259	-0.359
N2	-1.966	2.277	0.310
C3	-2.758	1.294	0.828
C4	-1.026	1.625	-0.716
C5	-0.236	2.905	-1.396
O6	0.086	3.031	-2.581
C7	-0.065	0.708	-0.222
C8	0.217	-0.404	-0.666
C9	1.195	-1.537	-0.273
C10	1.208	-2.601	-0.668
C11	2.028	-3.590	-0.114
C12	2.889	-3.264	0.828
C13	3.853	-4.238	1.389
N14	4.484	-5.023	1.801
C15	2.989	-2.100	1.368
C16	1.981	-1.080	0.862
H17	-3.582	3.568	0.250
H18	-3.627	2.603	-1.240
H19	-2.410	3.951	-0.804
H20	-2.134	0.483	1.419
H21	-3.361	1.570	1.501
H22	-3.367	0.544	0.121
H23	-1.640	1.181	-1.602
H24	0.170	3.519	-0.491
H25	0.351	1.073	0.789
H26	-0.312	-0.795	-1.550
H27	0.515	-3.024	-1.508
H28	2.225	-4.648	-0.576
H29	3.567	-1.682	2.077
H30	2.094	-0.163	1.343

Relaxed:
atom	x (Å)	y (Å)	z (Å)
C1	-2.948	3.186	-0.408
N2	-2.023	2.251	0.218
C3	-2.772	1.185	0.865
C4	-1.093	1.725	-0.772
C5	-0.265	2.878	-1.321
O6	-0.019	3.034	-2.489
C7	-0.125	0.763	-0.151
C8	0.199	-0.411	-0.702
C9	1.160	-1.379	-0.164
C10	1.201	-2.663	-0.714
C11	2.073	-3.625	-0.231
C12	2.932	-3.309	0.820
C13	3.839	-4.295	1.331
N14	4.570	-5.090	1.748
C15	2.912	-2.026	1.375
C16	2.038	-1.074	0.883
H17	-3.606	3.603	0.352
H18	-3.565	2.703	-1.179
H19	-2.405	4.007	-0.873
H20	-2.096	0.500	1.371
H21	-3.442	1.621	1.604
H22	-3.375	0.609	0.148
H23	-1.602	1.247	-1.624
H24	0.125	3.564	-0.547
H25	0.325	1.092	0.780
H26	-0.299	-0.707	-1.619
H27	0.533	-2.909	-1.530
H28	2.095	-4.616	-0.662
H29	3.586	-1.785	2.184
H30	2.047	-0.082	1.312

CP(C)COC(=O)CF:

3.701 eV higher:
atom	x (Å)	y (Å)	z (Å)
C1	1.327	-0.688	-1.344
P2	1.100	-1.759	0.275
C3	2.138	-0.367	1.194
C4	-0.433	-1.288	0.702
O5	-0.830	0.146	0.800
C6	-1.644	0.469	-0.194
O7	-2.077	-0.286	-1.367
C8	-2.028	1.910	-0.395
F9	-1.298	2.617	0.609
H10	2.273	-0.658	-1.766
H11	0.933	0.313	-1.267
H12	0.748	-1.307	-2.080
H13	1.631	0.608	1.275
H14	1.990	-0.734	2.257
H15	3.117	-0.339	0.947
H16	-0.686	-1.571	1.650
H17	-1.284	-1.792	0.040
H18	-3.045	2.100	-0.168
H19	-1.636	2.470	-1.242

Relaxed:
atom	x (Å)	y (Å)	z (Å)
C1	1.235	-0.725	-1.376
P2	1.172	-1.633	0.216
C3	2.050	-0.433	1.290
C4	-0.565	-1.276	0.719
O5	-0.913	0.128	0.682
C6	-1.641	0.525	-0.356
O7	-2.063	-0.176	-1.239
C8	-1.930	2.009	-0.339
F9	-1.286	2.674	0.673
H10	2.251	-0.782	-1.766
H11	0.968	0.326	-1.262
H12	0.565	-1.189	-2.096
H13	1.628	0.569	1.213
H14	2.002	-0.765	2.327
H15	3.098	-0.403	0.996
H16	-0.699	-1.581	1.755
H17	-1.251	-1.833	0.085
H18	-3.005	2.143	-0.228
H19	-1.616	2.422	-1.295

Cc1ccc(/C=C/[C@@H]2C[C@@H]2C)cc1:

3.268 eV higher:
atom	x (Å)	y (Å)	z (Å)
C1	3.096	-3.850	-1.374
C2	2.202	-2.674	-0.987
C3	1.232	-2.608	-0.089
C4	0.264	-1.746	0.052
C5	0.316	-0.597	-0.669
C6	-0.581	0.511	-0.502
C7	-1.601	0.572	0.363
C8	-2.608	1.744	0.429
C9	-2.140	3.154	-0.035
C10	-2.276	2.977	1.562
C11	-1.003	2.840	2.425
C12	1.358	-0.411	-1.600
C13	2.321	-1.418	-1.794
H14	2.699	-4.537	-2.205
H15	4.105	-3.560	-1.695
H16	3.347	-4.358	-0.431
H17	1.089	-3.735	0.459
H18	-0.547	-1.871	0.867
H19	-0.372	1.374	-1.013
H20	-1.788	-0.331	1.057
H21	-3.606	1.617	0.464
H22	-2.949	3.744	-0.433
H23	-1.155	3.266	-0.405
H24	-3.102	3.475	2.130
H25	-1.124	2.212	3.351
H26	-0.058	2.327	1.918
H27	-0.753	3.791	2.768
H28	1.299	0.389	-2.271
H29	2.896	-1.508	-2.571

Relaxed:
atom	x (Å)	y (Å)	z (Å)
C1	3.119	-3.828	-1.329
C2	2.161	-2.698	-1.082
C3	1.179	-2.791	-0.093
C4	0.276	-1.762	0.125
C5	0.316	-0.594	-0.646
C6	-0.613	0.527	-0.466
C7	-1.654	0.576	0.373
C8	-2.562	1.732	0.541
C9	-2.189	3.120	0.098
C10	-2.281	2.815	1.566
C11	-1.027	2.786	2.397
C12	1.303	-0.502	-1.630
C13	2.209	-1.534	-1.843
H14	2.725	-4.514	-2.080
H15	4.077	-3.457	-1.690
H16	3.295	-4.400	-0.419
H17	1.128	-3.681	0.521
H18	-0.462	-1.868	0.909
H19	-0.419	1.388	-1.096
H20	-1.883	-0.286	0.992
H21	-3.611	1.482	0.446
H22	-2.955	3.727	-0.361
H23	-1.194	3.267	-0.298
H24	-3.158	3.193	2.073
H25	-1.166	2.194	3.302
H26	-0.201	2.351	1.836
H27	-0.739	3.795	2.693
H28	1.361	0.395	-2.234
H29	2.966	-1.430	-2.611

CP(C)C[C@@H](N)[S@](C)=O:

0.561 eV higher:
atom	x (Å)	y (Å)	z (Å)
C1	-2.792	0.528	-0.828
P2	-1.418	0.638	0.316
C3	-1.939	-0.664	1.480
C4	-0.182	-0.326	-0.670
C5	1.029	-0.848	0.136
N6	1.966	-1.431	-0.752
S7	1.793	0.531	1.167
C8	2.059	1.761	-0.090
O9	3.151	-0.093	1.532
H10	-3.708	0.988	-0.459
H11	-2.547	1.088	-1.753
H12	-3.027	-0.479	-1.168
H13	-2.140	-1.647	1.060
H14	-2.854	-0.331	2.008
H15	-1.129	-0.825	2.262
H16	0.123	0.234	-1.483
H17	-0.663	-1.274	-1.101
H18	0.750	-1.508	0.852
H19	2.842	-1.565	-0.203
H20	2.211	-0.868	-1.550
H21	2.734	2.491	0.389
H22	1.168	2.204	-0.366
H23	2.632	1.253	-0.912

Relaxed:
atom	x (Å)	y (Å)	z (Å)
C1	-2.806	0.540	-0.862
P2	-1.408	0.629	0.322
C3	-1.940	-0.659	1.516
C4	-0.188	-0.355	-0.663
C5	1.032	-0.820	0.110
N6	2.012	-1.432	-0.738
S7	1.788	0.499	1.189
C8	2.081	1.745	-0.068
O9	3.123	-0.077	1.520
H10	-3.691	0.985	-0.410
H11	-2.564	1.113	-1.757
H12	-3.032	-0.489	-1.149
H13	-2.152	-1.608	1.023
H14	-2.840	-0.317	2.025
H15	-1.169	-0.808	2.272
H16	0.133	0.269	-1.503
H17	-0.676	-1.237	-1.086
H18	0.739	-1.549	0.870
H19	2.866	-1.577	-0.209
H20	2.233	-0.837	-1.526
H21	2.716	2.493	0.400
H22	1.136	2.192	-0.367
H23	2.608	1.299	-0.911

Cc1ccc([C@@H]2CC[C@@H]([SiH3])C2)cc1:

0.947 eV higher:
atom	x (Å)	y (Å)	z (Å)
C1	1.409	-1.585	4.540
C2	1.023	-1.115	3.237
C3	1.323	-1.668	1.992
C4	0.777	-1.150	0.825
C5	-0.093	-0.059	0.862
C6	-0.695	0.500	-0.399
C7	-1.582	-0.481	-1.176
C8	-1.690	0.171	-2.549
C9	-0.244	0.618	-2.838
Si10	-0.109	1.999	-4.087
C11	0.337	0.989	-1.447
C12	-0.390	0.495	2.105
C13	0.159	-0.024	3.274
H14	1.806	-0.913	5.229
H15	2.516	-2.237	4.301
H16	0.891	-2.391	4.961
H17	1.999	-2.513	1.936
H18	1.035	-1.600	-0.125
H19	-1.323	1.351	-0.119
H20	-2.541	-0.645	-0.686
H21	-1.079	-1.447	-1.263
H22	-2.356	1.036	-2.486
H23	-2.083	-0.492	-3.319
H24	0.301	-0.248	-3.223
H25	-0.692	1.607	-5.389
H26	-0.844	3.176	-3.575
H27	1.303	2.383	-4.300
H28	0.502	2.062	-1.330
H29	1.302	0.508	-1.294
H30	-1.059	1.345	2.160
H31	-0.087	0.430	4.226

Relaxed:
atom	x (Å)	y (Å)	z (Å)
C1	1.594	-1.694	4.501
C2	1.023	-1.115	3.237
C3	1.323	-1.668	1.992
C4	0.777	-1.150	0.825
C5	-0.093	-0.059	0.862
C6	-0.695	0.500	-0.399
C7	-1.582	-0.481	-1.176
C8	-1.690	0.171	-2.549
C9	-0.244	0.618	-2.838
Si10	-0.109	1.999	-4.087
C11	0.337	0.989	-1.447
C12	-0.390	0.495	2.105
C13	0.159	-0.024	3.274
H14	1.806	-0.913	5.229
H15	2.516	-2.237	4.301
H16	0.891	-2.391	4.961
H17	1.999	-2.513	1.936
H18	1.035	-1.600	-0.125
H19	-1.323	1.351	-0.119
H20	-2.541	-0.645	-0.686
H21	-1.079	-1.447	-1.263
H22	-2.356	1.036	-2.486
H23	-2.083	-0.492	-3.319
H24	0.301	-0.248	-3.223
H25	-0.692	1.607	-5.389
H26	-0.844	3.176	-3.575
H27	1.303	2.383	-4.300
H28	0.502	2.062	-1.330
H29	1.302	0.508	-1.294
H30	-1.059	1.345	2.160
H31	-0.087	0.430	4.226